Computed heats of reaction (gas phase, 298.15 K, from a machine-learned potential, ±3 kJ/mol)

reaction	type	reaction enthalpy (kJ/mol)	Gibbs energy of reaction (kJ/mol)
CC(=O)ONCP(C)CCl + Cl ⇌ CC(=O)ONCP(C)C + ClCl	reverse of the chlorination of a saturated carbon	106	103
CC + CP(C)CNOC=O ⇌ CC(=O)ONCP(C)C + C	reverse of the exchange of groups with methane	-43	-42
CC(=O)ONC(Cl)P(C)C + Cl ⇌ CC(=O)ONCP(C)C + ClCl	reverse of the chlorination of a saturated carbon	136	133